Computed tautomeric equilibria (gas phase, 298.15 K, machine-learned potential, ±0.4 kcal/mol)

tautomer A,tautomer B,ΔH (A to B) (kcal/mol),ΔG (A to B) (kcal/mol)
CC(=O)C(C)N,C=C(O)C(C)N,9.4,10.9
CC(=O)C(C)N,CC(=N)C(C)O,3.9,5.0
CC(=O)C(C)N,C=C(N)C(C)O,10.4,11.7
CC(=O)C(C)N,CC(N)=C(C)O,6.3,7.1
CNC(=O)C(N)OC,CN=C(O)C(N)OC,13.3,13.8
CNC(=O)C(N)OC,CNC(O)=C(N)OC,27.1,27.5
CNC(=O)C(N)OC,CNC(O)C(=N)OC,13.4,14.7
NC1CC(Cl)C(=O)O1,NC1CC(Cl)=C(O)O1,23.0,22.4
CSc1ccc(O)nc1,CSc1ccc(=O)[nH]c1,0.6,0.4